## Tautomers (calculated, gas phase, 298.15 K, ±0.6 kcal/mol)

tautomer A: tautomer B | ΔH (A to B) (kcal/mol) | ΔG (A to B) (kcal/mol)
- CSCC(O)=Nc1cccc(C=O)c1: CSCC(=O)Nc1cccc(C=O)c1 | -13.2 | -13.2
- CSC=C(O)Nc1cccc(C=O)c1: CSCC(=O)Nc1cccc(C=O)c1 | -20.2 | -20.2
- C=C(O)OC1CC1: CC(=O)OC1CC1 | -24.6 | -25.6
- CC(CCCO)OC(O)=Cc1cccs1: CC(CCCO)OC(=O)Cc1cccs1 | -22.5 | -22.5